## Conformers, computed (isolated molecules, atoms numbered as in the SMILES, hydrogens last, from a machine-learned potential, ±0.004 eV)

### C=C[C@@H](O)O/C=C/S(C)(=O)=O

conformer: shape | ΔE (eV)
1: C1-C2-C3-O4 18°; C2-C3-O4-H16 51°; C2-C3-O5-C6 167°; C3-O5-C6-C7 7°; C6-C7-S8-C9 112° | 0.000
2: C1-C2-C3-O4 17°; C2-C3-O4-H16 50°; C2-C3-O5-C6 168°; C3-O5-C6-C7 175°; C6-C7-S8-C9 110° | 0.007
3: C1-C2-C3-O4 16°; C2-C3-O4-H16 52°; C2-C3-O5-C6 169°; C3-O5-C6-C7 173°; C6-C7-S8-C9 -112° | 0.017
4: C1-C2-C3-O4 -124°; C2-C3-O4-H16 49°; C2-C3-O5-C6 171°; C3-O5-C6-C7 176°; C6-C7-S8-C9 110° | 0.018
5: C1-C2-C3-O4 6°; C2-C3-O4-H16 -173°; C2-C3-O5-C6 -62°; C3-O5-C6-C7 -180°; C6-C7-S8-C9 111° | 0.030

### FC(F)[C@@H]1[C@@H]2CNC[C@@H](C(F)(F)F)[C@@H]2CCN[C@H]1C(F)F

1: F1-C2-C4-C5 75°; C8-C9-C10-F11 68°; N17-C18-C19-F20 68° | 0.000
2: F1-C2-C4-C5 75°; C8-C9-C10-F11 -172°; N17-C18-C19-F20 -48° | 0.020
3: F1-C2-C4-C5 -47°; C8-C9-C10-F11 -52°; N17-C18-C19-F20 -168° | 0.095
4: F1-C2-C4-C5 -54°; C8-C9-C10-F11 59°; N17-C18-C19-F20 -58° | 0.188
5: F1-C2-C4-C5 -48°; C8-C9-C10-F11 -172°; N17-C18-C19-F20 -62° | 0.236

### FC(F)[C@@H]1[C@@H]2CNC[C@@H](C(F)(F)F)[C@H]2CCN[C@H]1C(F)F

1: F1-C2-C4-C5 -154°; C8-C9-C10-F11 -61°; N17-C18-C19-F20 -53°; C4 on C5 equatorial; C10 on C9 axial; C15 on C14 equatorial | 0.000
2: F1-C2-C4-C5 -51°; C8-C9-C10-F11 -39°; N17-C18-C19-F20 66°; C4 on C5 equatorial; C10 on C9 axial; C15 on C14 equatorial | 0.007
3: F1-C2-C4-C5 74°; C8-C9-C10-F11 -158°; N17-C18-C19-F20 -168°; C4 on C5 equatorial; C10 on C9 axial; C15 on C14 equatorial | 0.087
4: F1-C2-C4-C5 -40°; C8-C9-C10-F11 -58°; N17-C18-C19-F20 -158°; C4 on C5 equatorial; C10 on C9 axial; C15 on C14 equatorial | 0.087
5: F1-C2-C4-C5 64°; C8-C9-C10-F11 49°; N17-C18-C19-F20 -60° | 0.106